**Enthalpies of homolysis, calculated (gas phase, 298.15 K, ±0.5 kcal/mol)**

CC(=O)ON1CCC(N(C)C)C1

bond: radicals formed, enthalpy of homolysis (kcal/mol)
C-H: CC(=O)ON1C[CH]C(N(C)C)C1 + [H] (hydrogen atom), 99.1
C-H: [CH2]C(=O)ON1CCC(N(C)C)C1 + [H] (hydrogen atom), 98.4
C-H: [CH2]N(C)C1CCN(OC(C)=O)C1 + [H] (hydrogen atom), 92.9
C-H: CC(=O)ON1[CH]C(N(C)C)CC1 + [H] (hydrogen atom), 92.9
C-H: CC(=O)ON1[CH]CC(N(C)C)C1 + [H] (hydrogen atom), 92.5
C-H: CC(=O)ON1CC[C](N(C)C)C1 + [H] (hydrogen atom), 91.4
C-C: [CH3] (methyl radical) + CN(C)C1CCN(O[C]=O)C1, 91.0
C-N: C[N]C1CCN(OC(C)=O)C1 + [CH3] (methyl radical), 78.0
C-N: CC(=O)ON1C[CH]CC1 + C[N]C, 77.6
C-O: C[C]=O (acetyl radical) + CN(C)C1CCN([O])C1, 64.1
N-O: CC([O])=O + CN(C)C1CC[N]C1, 51.0

CC(=O)ON1CCC(O)C1

O-H: CC(=O)ON1CCC([O])C1 + [H] (hydrogen atom), 105.3
C-H: CC(=O)ON1C[CH]C(O)C1 + [H] (hydrogen atom), 98.4
C-H: [CH2]C(=O)ON1CCC(O)C1 + [H] (hydrogen atom), 98.4
C-H: CC(=O)ON1CC[C](O)C1 + [H] (hydrogen atom), 95.4
C-O: CC(=O)ON1C[CH]CC1 + [OH] (hydroxyl radical), 94.3
C-H: CC(=O)ON1[CH]CC(O)C1 + [H] (hydrogen atom), 93.9
C-H: CC(=O)ON1[CH]C(O)CC1 + [H] (hydrogen atom), 92.6
C-C: [CH3] (methyl radical) + O=[C]ON1CCC(O)C1, 91.3
C-O: C[C]=O (acetyl radical) + [O]N1CCC(O)C1, 65.3
N-O: CC([O])=O + OC1CC[N]C1, 51.6

CC(=O)ON1CCC(S)C1

C-H: [CH2]C(=O)ON1CCC(S)C1 + [H] (hydrogen atom), 99.3
C-H: CC(=O)ON1C[CH]C(S)C1 + [H] (hydrogen atom), 96.3
C-H: CC(=O)ON1[CH]CC(S)C1 + [H] (hydrogen atom), 92.5
C-H: CC(=O)ON1CC[C](S)C1 + [H] (hydrogen atom), 91.8
C-C: [CH3] (methyl radical) + O=[C]ON1CCC(S)C1, 91.2
C-H: CC(=O)ON1[CH]C(S)CC1 + [H] (hydrogen atom), 90.7
S-H: CC(=O)ON1CCC([S])C1 + [H] (hydrogen atom), 87.1
C-S: CC(=O)ON1C[CH]CC1 + [SH] (sulfanyl radical), 72.0
C-O: C[C]=O (acetyl radical) + [O]N1CCC(S)C1, 64.9
N-O: CC([O])=O + SC1CC[N]C1, 50.7